## Tautomers (calculated, gas phase, 298.15 K, from a machine-learned potential, ±0.9 kcal/mol)

tautomer A                                    tautomer B                                          ΔH (A to B) (kcal/mol)  ΔG (A to B) (kcal/mol)  B at equilibrium (%)
COC(=O)c1cc(F)cnc1CCC12CCCC1NCO2              COC(=O)C1C=C(F)C=NC1=CCC12CCCC1NCO2                 29.9                    29.3                    <1
COC(=O)c1cc(F)cnc1CCC12CCCC1NCO2              COC(=O)C1=CC(F)=CNC1=CCC12CCCC1NCO2                 21.2                    21.3                    <1
COC(=O)c1cc(F)cnc1CCC12CCCC1NCO2              COC(O)=c1cc(F)cnc1=CCC12CCCC1NCO2                   42.8                    42.6                    <1
COC(=O)c1cc(NN)c(C(=O)Nc2cc(O)c(F)cn2)c(F)n1  COC(O)=C1C=C(N=N)C(C(=O)Nc2cc(O)c(F)cn2)=C(F)N1     59.6                    58.6                    <1
COC(=O)c1cc(NN)c(C(=O)Nc2cc(O)c(F)cn2)c(F)n1  COC(=O)c1cc(NN)c(C(=O)Nc2cc(=O)c(F)c[nH]2)c(F)n1    6.5                     6.5                     <1
COC(=O)c1cc(NN)c(C(=O)Nc2cc(O)c(F)cn2)c(F)n1  COC(=O)C1=CC(=NN)C(C(=O)NC2=CC(=O)C(F)C=N2)C(F)=N1  43.1                    43.2                    <1
COC(=O)c1cc(NN)c(C(=O)Nc2cc(O)c(F)cn2)c(F)n1  COC(=O)c1cc(NN)c(C(=O)N=c2cc(O)c(F)c[nH]2)c(F)n1    12.3                    13.0                    <1
COC(=O)c1cc(NN)c(N=Cc2nnco2)nn1               COC(=O)C1=NN=C(N=Cc2nnco2)C(=NN)C1                  18.2                    17.8                    <1
COC(=O)c1cc(NN)c(N=Cc2nnco2)nn1               COC(=O)c1cc(N=N)c(=NC=C2NN=CO2)[nH]n1               27.9                    27.5                    <1
COC(=O)c1cc(NN)c(N=Cc2nnco2)nn1               COC(=O)C1=CC(=NN)C(=NC=C2NN=CO2)N=N1                33.3                    33.0                    <1
COC(=O)c1cc(NN)c(N=Cc2nnco2)nn1               COC(=O)C1CC(N=N)=C(N=Cc2nnco2)N=N1                  36.7                    36.9                    <1
COC(=O)c1cc2cc(CCC#N)cc(N)c2cn1               COC(=O)c1cc2cc(CCC#N)cc(=N)c-2c[nH]1                20.0                    19.6                    <1